# Calculated deprotonation enthalpies (isolated molecules, 298.15 K, machine-learned potential, ±0.4 kcal/mol)

## O=C(O)N(O)S

| ion formed | atom | deprotonation enthalpy (kcal/mol) |
| --- | --- | --- |
| O=C(O)N(O)[S-] | S | 324.4 |
| O=C([O-])N(O)S | O | 324.6 |

## O=C(O)N(S)C1CCC1

| ion formed | atom | deprotonation enthalpy (kcal/mol) |
| --- | --- | --- |
| O=C(O)N([S-])C1CCC1 | S | 329.6 |
| O=C([O-])N(S)C1CCC1 | O | 337.6 |

## O=C(O)NC(=O)O

| ion formed | atom | deprotonation enthalpy (kcal/mol) |
| --- | --- | --- |
| O=C([O-])NC(=O)O | O | 317.0 |
| O=C(O)[N-]C(=O)O | N | 333.6 |